# Conformers, calculated (isolated molecules, atoms numbered as in the SMILES, hydrogens last, ±0.1 kcal/mol)

## COC(=O)c1cccc2ccc(C(=O)O)cc12

| conformer | shape | ΔE (kcal/mol) |
| --- | --- | --- |
| 1 | C1-O2-C3-O4 -2°; O2-C3-C5-C6 -24°; C11-C12-C13-O14 0°; C12-C13-O15-H26 180° | 0.00 |
| 2 | C1-O2-C3-O4 2°; O2-C3-C5-C6 26°; C11-C12-C13-O14 -178°; C12-C13-O15-H26 180° | 0.65 |
| 3 | C1-O2-C3-O4 1°; O2-C3-C5-C6 -151°; C11-C12-C13-O14 0°; C12-C13-O15-H26 -180° | 0.89 |
| 4 | C1-O2-C3-O4 1°; O2-C3-C5-C6 -152°; C11-C12-C13-O14 179°; C12-C13-O15-H26 180° | 1.03 |

## C[C@H](COC(=O)COC(=O)N1CC([N+](=O)[O-])C1)c1cccnc1

| conformer | shape | ΔE (kcal/mol) |
| --- | --- | --- |
| 1 | C1-C2-C3-O4 174°; C2-C3-O4-C5 -88°; C3-O4-C5-O6 -6°; O4-C5-C7-O8 -23°; C5-C7-O8-C9 -65° | 0.00 |
| 2 | C1-C2-C3-O4 178°; C2-C3-O4-C5 -78°; C3-O4-C5-O6 -7°; O4-C5-C7-O8 -173°; C5-C7-O8-C9 67° | 2.91 |
| 3 | C1-C2-C3-O4 -73°; C2-C3-O4-C5 95°; C3-O4-C5-O6 3°; O4-C5-C7-O8 159°; C5-C7-O8-C9 -65° | 2.99 |
| 4 | C1-C2-C3-O4 61°; C2-C3-O4-C5 82°; C3-O4-C5-O6 -1°; O4-C5-C7-O8 179°; C5-C7-O8-C9 72° | 4.07 |
| 5 | C1-C2-C3-O4 62°; C2-C3-O4-C5 -171°; C3-O4-C5-O6 0°; O4-C5-C7-O8 -175°; C5-C7-O8-C9 70° | 4.13 |

## O[C@H](COC(F)(F)F)[C@@H]1CO1

| conformer | shape | ΔE (kcal/mol) |
| --- | --- | --- |
| 1 | H12-O1-C2-C3 163°; O1-C2-C3-O4 176°; C2-C3-O4-C5 179°; C3-O4-C5-F6 -61°; O1-C2-C9-C10 33°; hydrogen bond O1-H···O11 2.17 Å | 0.00 |
| 2 | H12-O1-C2-C3 -53°; O1-C2-C3-O4 61°; C2-C3-O4-C5 -179°; C3-O4-C5-F6 59°; O1-C2-C9-C10 -97° | 0.75 |
| 3 | H12-O1-C2-C3 167°; O1-C2-C3-O4 73°; C2-C3-O4-C5 -173°; C3-O4-C5-F6 -178°; O1-C2-C9-C10 32°; hydrogen bond O1-H···O11 2.24 Å | 0.99 |